## Calculated electron affinities of radicals (isolated molecules, 298.15 K, ±0.02 eV)

radical	anion	electron affinity (eV)
N#C[C](Cl)CB(O)O	N#C[C-](Cl)CB(O)O	2.094
N#CC[C](Cl)C#N	N#CC[C-](Cl)C#N	2.434
N#CC(Cl)CB([O])O	N#CC(Cl)CB([O-])O	3.839